Bond dissociation enthalpies, calculated (isolated molecules, 298.15 K, from a machine-learned potential, ±0.5 kcal/mol)

**COC(=O)CCC(C)N(C)C**

bond: radicals formed; bond dissociation enthalpy (kcal/mol)
C-H: [CH2]C(CCC(=O)OC)N(C)C + hydrogen atom, [H]; 102.0
C-O: methoxy radical, C[O] + CC(CC[C]=O)N(C)C; 101.1
C-H: COC(=O)C[CH]C(C)N(C)C + hydrogen atom, [H]; 99.7
C-H: [CH2]OC(=O)CCC(C)N(C)C + hydrogen atom, [H]; 99.0
C-C: CO[C]=O + [CH2]CC(C)N(C)C; 95.6
C-H: COC(=O)[CH]CC(C)N(C)C + hydrogen atom, [H]; 94.9
C-H: [CH2]N(C)C(C)CCC(=O)OC + hydrogen atom, [H]; 92.5
C-H: COC(=O)CC[C](C)N(C)C + hydrogen atom, [H]; 92.5
C-C: [CH2]C(=O)OC + [CH2]C(C)N(C)C; 87.6
C-O: methyl radical, [CH3] + CC(CCC([O])=O)N(C)C; 87.1
C-C: [CH2]CC(=O)OC + C[CH]N(C)C; 82.3
C-C: COC(=O)CC[CH]N(C)C + methyl radical, [CH3]; 81.9
C-N: C[CH]CCC(=O)OC + C[N]C; 79.2
C-N: C[N]C(C)CCC(=O)OC + methyl radical, [CH3]; 77.8

**COC(=O)CCC(C)N[N+](=O)[O-]**

C-H: [CH2]C(CCC(=O)OC)N[N+](=O)[O-] + hydrogen atom, [H]; 103.1
C-O: methoxy radical, C[O] + CC(CC[C]=O)N[N+](=O)[O-]; 102.0
C-H: [CH2]OC(=O)CCC(C)N[N+](=O)[O-] + hydrogen atom, [H]; 101.9
N-H: COC(=O)CCC(C)[N][N+](=O)[O-] + hydrogen atom, [H]; 100.8
C-H: COC(=O)C[CH]C(C)N[N+](=O)[O-] + hydrogen atom, [H]; 99.7
C-H: COC(=O)CC[C](C)N[N+](=O)[O-] + hydrogen atom, [H]; 96.2
C-H: COC(=O)[CH]CC(C)N[N+](=O)[O-] + hydrogen atom, [H]; 95.8
C-C: CO[C]=O + [CH2]CC(C)N[N+](=O)[O-]; 95.0
C-N: C[CH]CCC(=O)OC + [NH][N+](=O)[O-]; 92.9
C-O: methyl radical, [CH3] + CC(CCC([O])=O)N[N+](=O)[O-]; 89.8
C-C: [CH2]C(=O)OC + [CH2]C(C)N[N+](=O)[O-]; 88.1
C-C: [CH2]CC(=O)OC + C[CH]N[N+](=O)[O-]; 85.5
C-C: COC(=O)CC[CH]N[N+](=O)[O-] + methyl radical, [CH3]; 82.6
N-N: COC(=O)CCC(C)[NH] + O=[N+][O-]; 51.5

**COC(=O)CCC(C)O**

O-H: COC(=O)CCC(C)[O] + hydrogen atom, [H]; 105.8
C-H: [CH2]C(O)CCC(=O)OC + hydrogen atom, [H]; 102.8
C-O: methoxy radical, C[O] + CC(O)CC[C]=O; 100.7
C-H: [CH2]OC(=O)CCC(C)O + hydrogen atom, [H]; 99.6
C-H: COC(=O)C[CH]C(C)O + hydrogen atom, [H]; 99.4
C-O: C[CH]CCC(=O)OC + hydroxyl radical, [OH]; 97.0
C-H: COC(=O)[CH]CC(C)O + hydrogen atom, [H]; 95.0
C-C: CO[C]=O + [CH2]CC(C)O; 94.3
C-H: COC(=O)CC[C](C)O + hydrogen atom, [H]; 92.2
C-O: methyl radical, [CH3] + CC(O)CCC([O])=O; 87.8
C-C: [CH2]C(=O)OC + [CH2]C(C)O; 87.8
C-C: [CH2]CC(=O)OC + C[CH]O; 87.6
C-C: COC(=O)CC[CH]O + methyl radical, [CH3]; 85.3

**COC(=O)CCC(C)OC(C)=O**

C-H: [CH2]C(CCC(=O)OC)OC(C)=O + hydrogen atom, [H]; 103.0
C-O: methoxy radical, C[O] + CC(=O)OC(C)CC[C]=O; 101.3
C-H: COC(=O)C[CH]C(C)OC(C)=O + hydrogen atom, [H]; 100.9
C-O: COC(=O)CCC(C)[O] + acetyl radical, C[C]=O; 100.5
C-H: COC(=O)CC[C](C)OC(C)=O + hydrogen atom, [H]; 99.7
C-H: [CH2]OC(=O)CCC(C)OC(C)=O + hydrogen atom, [H]; 99.6
C-H: [CH2]C(=O)OC(C)CCC(=O)OC + hydrogen atom, [H]; 98.5
C-H: COC(=O)[CH]CC(C)OC(C)=O + hydrogen atom, [H]; 95.1
C-C: CO[C]=O + [CH2]CC(C)OC(C)=O; 95.0
C-C: COC(=O)CCC(C)O[C]=O + methyl radical, [CH3]; 93.6
C-O: C[CH]CCC(=O)OC + CC([O])=O; 91.6
C-C: COC(=O)CC[CH]OC(C)=O + methyl radical, [CH3]; 91.0
C-C: [CH2]CC(=O)OC + C[CH]OC(C)=O; 90.2
C-C: [CH2]C(=O)OC + [CH2]C(C)OC(C)=O; 88.2
C-O: methyl radical, [CH3] + CC(=O)OC(C)CCC([O])=O; 87.8

**COC(=O)CCC(C)c1ccccc1**

C-H: COC(=O)CCC(C)c1cc[c]cc1 + hydrogen atom, [H]; 112.9
C-H: COC(=O)CCC(C)c1c[c]ccc1 + hydrogen atom, [H]; 112.4
C-H: COC(=O)CCC(C)c1[c]cccc1 + hydrogen atom, [H]; 111.9
C-C: C[CH]CCC(=O)OC + phenyl radical, [c]1ccccc1; 102.3
C-H: [CH2]C(CCC(=O)OC)c1ccccc1 + hydrogen atom, [H]; 101.6
C-O: methoxy radical, C[O] + CC(CC[C]=O)c1ccccc1; 100.4
C-H: COC(=O)C[CH]C(C)c1ccccc1 + hydrogen atom, [H]; 100.0
C-H: [CH2]OC(=O)CCC(C)c1ccccc1 + hydrogen atom, [H]; 99.2
C-C: CO[C]=O + [CH2]CC(C)c1ccccc1; 94.8
C-H: COC(=O)[CH]CC(C)c1ccccc1 + hydrogen atom, [H]; 94.4
C-H: COC(=O)CC[C](C)c1ccccc1 + hydrogen atom, [H]; 87.5
C-O: methyl radical, [CH3] + CC(CCC([O])=O)c1ccccc1; 87.4
C-C: [CH2]C(=O)OC + [CH2]C(C)c1ccccc1; 87.3
C-C: COC(=O)CC[CH]c1ccccc1 + methyl radical, [CH3]; 78.6
C-C: [CH2]CC(=O)OC + C[CH]c1ccccc1; 77.5

**COC(C)CCC(=O)O**

C-O: COC(C)CC[C]=O + hydroxyl radical, [OH]; 109.5
O-H: COC(C)CCC([O])=O + hydrogen atom, [H]; 109.5
C-H: [CH2]C(CCC(=O)O)OC + hydrogen atom, [H]; 102.0
C-H: COC(C)[CH]CC(=O)O + hydrogen atom, [H]; 100.7
C-H: CO[C](C)CCC(=O)O + hydrogen atom, [H]; 95.7
C-H: [CH2]OC(C)CCC(=O)O + hydrogen atom, [H]; 95.3
C-H: COC(C)C[CH]C(=O)O + hydrogen atom, [H]; 94.5
C-C: [CH2]CC(C)OC + O=[C]O; 94.1
C-C: [CH2]C(C)OC + [CH2]C(=O)O; 88.3
C-O: methoxy radical, C[O] + C[CH]CCC(=O)O; 87.2
C-C: CO[CH]CCC(=O)O + methyl radical, [CH3]; 86.7
C-C: C[CH]OC + [CH2]CC(=O)O; 86.5
C-O: methyl radical, [CH3] + CC([O])CCC(=O)O; 83.4

**COC(C)CCC(C)(C)C**

C-H: [CH2]C(C)(C)CCC(C)OC + hydrogen atom, [H]; 102.0
C-H: [CH2]C(CCC(C)(C)C)OC + hydrogen atom, [H]; 101.8
C-H: COC(C)C[CH]C(C)(C)C + hydrogen atom, [H]; 99.2
C-H: COC(C)[CH]CC(C)(C)C + hydrogen atom, [H]; 98.4
C-H: [CH2]OC(C)CCC(C)(C)C + hydrogen atom, [H]; 95.3
C-H: CO[C](C)CCC(C)(C)C + hydrogen atom, [H]; 95.0
C-C: [CH2]C(C)OC + [CH2]C(C)(C)C; 90.0
C-C: COC(C)CC[C](C)C + methyl radical, [CH3]; 86.8
C-O: methoxy radical, C[O] + C[CH]CCC(C)(C)C; 86.3
C-C: CO[CH]CCC(C)(C)C + methyl radical, [CH3]; 86.3
C-C: [CH2]CC(C)OC + tert-butyl radical, C[C](C)C; 85.8
C-C: C[CH]OC + [CH2]CC(C)(C)C; 84.6
C-O: methyl radical, [CH3] + CC([O])CCC(C)(C)C; 83.8

**COC(C)CCC(C)=O**

C-H: [CH2]C(CCC(C)=O)OC + hydrogen atom, [H]; 102.0
C-H: COC(C)[CH]CC(C)=O + hydrogen atom, [H]; 100.1
C-H: [CH2]C(=O)CCC(C)OC + hydrogen atom, [H]; 96.4
C-H: CO[C](C)CCC(C)=O + hydrogen atom, [H]; 95.7
C-H: [CH2]OC(C)CCC(C)=O + hydrogen atom, [H]; 95.1
C-H: COC(C)C[CH]C(C)=O + hydrogen atom, [H]; 92.3
C-O: methoxy radical, C[O] + C[CH]CCC(C)=O; 87.5
C-C: CO[CH]CCC(C)=O + methyl radical, [CH3]; 86.7
C-C: C[CH]OC + [CH2]CC(C)=O; 86.4
C-C: [CH2]C(C)OC + [CH2]C(C)=O; 86.3
C-C: [CH2]CC(C)OC + acetyl radical, C[C]=O; 84.8
C-C: COC(C)CC[C]=O + methyl radical, [CH3]; 84.6
C-O: methyl radical, [CH3] + CC(=O)CCC(C)[O]; 83.1